# Electron affinities of radicals, computed (gas phase, 298.15 K, machine-learned potential, ±0.5 kcal/mol)

{"radical": "C=CCOC(C=C)C[O]", "anion": "C=CCOC(C=C)C[O-]", "electron_affinity_kcal_per_mol": 49.7}